Bond dissociation enthalpies (computed, isolated molecules, 298.15 K, ±0.5 kcal/mol)

CC(=O)C(=O)CCC#N

bond	radicals formed	bond dissociation enthalpy (kcal/mol)
C-C	acetyl radical, C[C]=O + N#CCC[C]=O	74.3
C-C	[CH2]C(=O)C(C)=O + [CH2]C#N	75.6
C-C	CC(=O)[C]=O + [CH2]CC#N	84.5
C-C	methyl radical, [CH3] + N#CCCC(=O)[C]=O	86.5
C-H	CC(=O)C(=O)[CH]CC#N + hydrogen atom, [H]	92.6
C-H	CC(=O)C(=O)C[CH]C#N + hydrogen atom, [H]	93.3
C-H	[CH2]C(=O)C(=O)CCC#N + hydrogen atom, [H]	95.1
C-C	[CH2]CC(=O)C(C)=O + [C]#N	119.9

C#Cc1cc[nH]c1

bond	radicals formed	bond dissociation enthalpy (kcal/mol)
N-H	C#CC1=C[N]C=C1 + hydrogen atom, [H]	94.0
C-H	C#Cc1c[c][nH]c1 + hydrogen atom, [H]	120.0
C-H	C#Cc1[c]c[nH]c1 + hydrogen atom, [H]	120.5
C-H	C#Cc1[c][nH]cc1 + hydrogen atom, [H]	120.8
C-H	[C]#Cc1cc[nH]c1 + hydrogen atom, [H]	126.5
C-C	[C]#C + [c]1cc[nH]c1	147.1

C=CC1CCCC(O)N1

bond	radicals formed	bond dissociation enthalpy (kcal/mol)
C-H	C=C[C]1CCCC(O)N1 + hydrogen atom, [H]	78.9
C-H	C=CC1CCC[C](O)N1 + hydrogen atom, [H]	93.0
C-O	C=CC1CCC[CH]N1 + hydroxyl radical, [OH]	93.5
C-C	vinyl radical, [CH]=C + OC1CCC[CH]N1	94.1
N-H	C=CC1CCCC(O)[N]1 + hydrogen atom, [H]	96.1
C-H	C=CC1C[CH]CC(O)N1 + hydrogen atom, [H]	99.0
C-H	C=CC1CC[CH]C(O)N1 + hydrogen atom, [H]	100.9
C-H	C=CC1[CH]CCC(O)N1 + hydrogen atom, [H]	101.1
O-H	C=CC1CCCC([O])N1 + hydrogen atom, [H]	105.9
C-H	C=[C]C1CCCC(O)N1 + hydrogen atom, [H]	109.2
C-H	[CH]=CC1CCCC(O)N1 + hydrogen atom, [H]	111.2

C=COC(=O)CCOC

bond	radicals formed	bond dissociation enthalpy (kcal/mol)
C-O	C=C[O] + COCC[C]=O	76.6
C-C	[CH2]C(=O)OC=C + [CH2]OC	82.8
C-O	C=COC(=O)CC[O] + methyl radical, [CH3]	84.5
C-O	[CH2]CC(=O)OC=C + methoxy radical, C[O]	85.7
C-C	C=CO[C]=O + [CH2]COC	94.4
C-H	C=COC(=O)[CH]COC + hydrogen atom, [H]	94.9
C-H	C=COC(=O)C[CH]OC + hydrogen atom, [H]	95.6
C-H	[CH2]OCCC(=O)OC=C + hydrogen atom, [H]	96.6
C-O	vinyl radical, [CH]=C + COCCC([O])=O	100.7
C-H	C=[C]OC(=O)CCOC + hydrogen atom, [H]	112.9
C-H	[CH]=COC(=O)CCOC + hydrogen atom, [H]	114.2

COCN=[N+]=[N-]

bond	radicals formed	bond dissociation enthalpy (kcal/mol)
C-N	[CH2]OC + [N]=[N+]=[N-]	72.1
C-O	methoxy radical, C[O] + [CH2]N=[N+]=[N-]	80.5
C-O	methyl radical, [CH3] + [N-]=[N+]=NC[O]	84.2
C-H	CO[CH]N=[N+]=[N-] + hydrogen atom, [H]	91.4
C-H	[CH2]OCN=[N+]=[N-] + hydrogen atom, [H]	97.6

NCc1cncnn1

bond	radicals formed	bond dissociation enthalpy (kcal/mol)
C-H	N[CH]c1cncnn1 + hydrogen atom, [H]	75.3
C-N	amino radical, [NH2] + [CH2]c1cncnn1	75.4
C-C	[CH2]N + [c]1cncnn1	94.3
N-H	[NH]Cc1cncnn1 + hydrogen atom, [H]	100.1
C-H	NCc1[c]ncnn1 + hydrogen atom, [H]	104.8
C-H	NCc1cn[c]nn1 + hydrogen atom, [H]	110.3

Fc1ccnc(Cl)n1

bond	radicals formed	bond dissociation enthalpy (kcal/mol)
C-Cl	Fc1ccn[c]n1 + chlorine atom, [Cl]	93.4
C-H	Fc1c[c]nc(Cl)n1 + hydrogen atom, [H]	109.0
C-H	Fc1[c]cnc(Cl)n1 + hydrogen atom, [H]	117.5
C-F	fluorine atom, [F] + Clc1n[c]ccn1	126.2